**Computed binding of pairs of molecules (isolated molecules, best geometry found, against the relaxed molecules far apart, machine-learned potential, ±0.004 eV)**

pair: energy gained on contact (eV), closest contact
- C=CCBCC with Cl: 0.155, C···H 2.40 Å